A relaxed molecule: calculated positions (Å); atoms in no particular order

Positions:
C1 0.705 -0.354 -0.938
H2 0.503 0.373 1.140
C3 -1.336 2.404 0.956
C4 0.155 0.541 0.125
C5 -0.432 1.965 3.424
H6 0.693 -3.777 -1.584
H7 2.030 -2.650 -1.808
C8 0.944 -2.733 -1.769
C9 -0.743 1.499 -0.093
H10 -2.423 2.297 0.952
C11 -0.843 2.167 2.310
H12 0.556 -2.466 -2.752
H13 -1.101 1.674 -1.102
H14 1.793 -0.250 -0.978
H15 0.746 -2.120 0.286
H16 -0.719 -1.936 -0.653
C17 0.367 -1.824 -0.696
H18 -0.076 1.793 4.409
H19 -1.138 3.445 0.687
H20 0.321 -0.047 -1.915

SMILES: C#CC/C=C/CCC